## Electron affinities of radicals, computed (gas phase, 298.15 K, ±0.5 kcal/mol)

radical: anion, electron affinity (kcal/mol)
COC([SiH3])([CH]C#N)OC: COC([SiH3])([CH-]C#N)OC, 46.4